## Computed bond dissociation enthalpies (gas phase, 298.15 K, some bonds left out, ±3 kJ/mol)

### O=C(O)NNc1nc2c(nc1NO)CC2

bond	radicals formed	bond dissociation enthalpy (kJ/mol)
C-O	O=[C]NNc1nc2c(nc1NO)CC2 + [OH]	458
C-H	O=C(O)NNc1nc2c(nc1NO)C[CH]2 + [H]	384
C-H	O=C(O)NNc1nc2c(nc1NO)[CH]C2 + [H]	383
C-N	[NH]NC(=O)O + ONc1[c]nc2c(n1)CC2	350
C-N	O=C(O)NNc1[c]nc2c(n1)CC2 + [NH]O	348
C-N	O=[C]O + [NH]Nc1nc2c(nc1NO)CC2	327
N-H	O=C(O)[N]Nc1nc2c(nc1NO)CC2 + [H]	319
N-H	O=C(O)N[N]c1nc2c(nc1NO)CC2 + [H]	304
N-H	O=C(O)NNc1nc2c(nc1[N]O)CC2 + [H]	295
O-H	[O]Nc1nc2c(nc1NNC(=O)O)CC2 + [H]	294
N-N	[NH]C(=O)O + [NH]c1nc2c(nc1NO)CC2	221
N-O	[NH]c1nc2c(nc1NNC(=O)O)CC2 + [OH]	182

### O=C(O)NS(=O)(=O)c1ccc2cc(F)ccc2c1

bond	radicals formed	bond dissociation enthalpy (kJ/mol)
C-F	O=C(O)NS(=O)(=O)c1ccc2c[c]ccc2c1 + [F]	529
C-H	O=C(O)NS(=O)(=O)c1ccc2[c]c(F)ccc2c1 + [H]	486
C-H	O=C(O)NS(=O)(=O)c1ccc2cc(F)[c]cc2c1 + [H]	484
C-H	O=C(O)NS(=O)(=O)c1[c]c2ccc(F)cc2cc1 + [H]	483
C-H	O=C(O)NS(=O)(=O)c1[c]cc2cc(F)ccc2c1 + [H]	481
C-H	O=C(O)NS(=O)(=O)c1ccc2cc(F)c[c]c2c1 + [H]	478
C-H	O=C(O)NS(=O)(=O)c1c[c]c2cc(F)ccc2c1 + [H]	476
N-H	O=C(O)[N]S(=O)(=O)c1ccc2cc(F)ccc2c1 + [H]	469
O-H	[O]C(=O)NS(=O)(=O)c1ccc2cc(F)ccc2c1 + [H]	466
C-O	O=[C]NS(=O)(=O)c1ccc2cc(F)ccc2c1 + [OH]	456
C-N	O=[C]O + [NH]S(=O)(=O)c1ccc2cc(F)ccc2c1	410
C-S	O=C(O)N[S](=O)=O + Fc1ccc2c[c]ccc2c1	375
N-S	[NH]C(=O)O + O=[S](=O)c1ccc2cc(F)ccc2c1	328